Heats of reaction, computed (gas phase, 298.15 K, ±0.03 eV)

reaction,ΔH (eV)
C1CSC2SCSC2C1 + OO = O=S1CSC2SCCCC21 + O,-2.300
C1CSC2SCSC2C1 + ClCl = ClC1CCSC2SCSC12 + Cl,-1.329
C1CSCC2CCC2C1 + [H][H] = CCC1CCCSCC1,-1.248
C1CSCC2CCC2C1 + ClCl = ClC1CC2CCCSCC12 + Cl,-1.402